Conformers of C[C@@H]1C[C@H]([C@H](O)c2cc3ccccc3[nH]2)CCO1 (computed, gas phase, atoms numbered as in the SMILES, hydrogens last, ±0.1 kcal/mol)

conformer	shape	relative energy (kcal/mol)
1	C3-C4-C5-O6 178°; C4-C5-O6-H27 179°; C4-C5-C7-C8 -107°; C1 on C2 equatorial; C5 on C4 equatorial	0.00
2	C3-C4-C5-O6 64°; C4-C5-O6-H27 174°; C4-C5-C7-C8 -95°; C1 on C2 equatorial; C5 on C4 equatorial	0.95
3	C3-C4-C5-O6 -63°; C4-C5-O6-H27 171°; C4-C5-C7-C8 -90°; C1 on C2 equatorial; C5 on C4 equatorial	1.16
4	C3-C4-C5-O6 178°; C4-C5-O6-H27 -164°; C4-C5-C7-C8 77°; C1 on C2 equatorial; C5 on C4 equatorial	1.72
5	C3-C4-C5-O6 -169°; C4-C5-O6-H27 -79°; C4-C5-C7-C8 24°; C1 on C2 equatorial; C5 on C4 equatorial	1.92